Relaxed molecules: calculated positions (Å); atoms in the order of the SMILES, hydrogens last

| atom | x (Å) | y (Å) | z (Å) |
| --- | --- | --- | --- |
| N1 | 1.807 | -0.483 | 0.570 |
| C2 | 0.362 | -0.701 | 0.474 |
| C3 | -0.410 | 0.609 | 0.571 |
| O4 | -1.602 | 0.623 | 0.844 |
| N5 | 0.309 | 1.713 | 0.284 |
| C6 | -0.282 | 3.040 | 0.309 |
| Si7 | 0.087 | 3.919 | 1.933 |
| C8 | 0.045 | -1.355 | -0.858 |
| C9 | 0.506 | -2.816 | -1.078 |
| C10 | -0.812 | -3.060 | -1.844 |
| C11 | -1.400 | -1.817 | -1.140 |
| H12 | 2.092 | -0.386 | 1.536 |
| H13 | 2.298 | -1.285 | 0.199 |
| H14 | -0.033 | -1.341 | 1.269 |
| H15 | 1.293 | 1.573 | 0.121 |
| H16 | 0.075 | 3.617 | -0.545 |
| H17 | -1.359 | 2.915 | 0.197 |
| H18 | -0.446 | 3.124 | 3.054 |
| H19 | 1.553 | 4.042 | 2.088 |
| H20 | -0.511 | 5.269 | 1.942 |
| H21 | 0.411 | -0.718 | -1.667 |
| H22 | 0.517 | -3.357 | -0.130 |
| H23 | 1.444 | -2.990 | -1.602 |
| H24 | -1.314 | -4.014 | -1.696 |
| H25 | -0.684 | -2.889 | -2.912 |
| H26 | -1.904 | -2.078 | -0.211 |
| H27 | -2.041 | -1.152 | -1.710 |

Bonds of each atom but hydrogen, with their lengths:
N1: C2 1.465, H12 1.012, H13 1.011
C2: N1 1.465, C3 1.524, C8 1.517, H14 1.094
C3: C2 1.524, O4 1.223, N5 1.348
O4: C3 1.223
N5: C3 1.348, C6 1.453, H15 1.007
C6: N5 1.453, Si7 1.883, H16 1.091, H17 1.090
Si7: C6 1.883, H18 1.474, H19 1.479, H20 1.477
C8: C2 1.517, C9 1.548, C11 1.543, H21 1.093
C9: C8 1.548, C10 1.544, H22 1.092, H23 1.088
C10: C9 1.544, C11 1.545, H24 1.088, H25 1.089
C11: C8 1.543, C10 1.545, H26 1.089, H27 1.085

Double bond: C3=O4

SMILES: N[C@@H](C(=O)NC[SiH3])C1CCC1


| atom | x (Å) | y (Å) | z (Å) |
| --- | --- | --- | --- |
| O1 | 0.107 | -1.412 | 2.026 |
| C2 | 0.193 | -0.421 | 3.035 |
| C3 | -1.045 | 0.456 | 3.104 |
| C4 | -1.247 | 1.329 | 1.892 |
| C5 | -0.404 | 1.414 | 0.896 |
| C6 | 0.447 | 1.419 | -0.105 |
| C7 | 0.390 | 0.496 | -1.252 |
| C8 | 1.400 | 0.537 | -2.214 |
| C9 | 1.396 | -0.335 | -3.297 |
| C10 | 0.366 | -1.251 | -3.400 |
| F11 | 0.353 | -2.101 | -4.439 |
| C12 | -0.656 | -1.320 | -2.468 |
| C13 | -0.639 | -0.441 | -1.395 |
| H14 | 0.247 | -0.984 | 1.178 |
| H15 | 0.306 | -0.960 | 3.974 |
| H16 | 1.083 | 0.199 | 2.894 |
| H17 | -0.984 | 1.091 | 3.992 |
| H18 | -1.924 | -0.180 | 3.231 |
| H19 | -2.156 | 1.922 | 1.854 |
| H20 | 1.263 | 2.133 | -0.096 |
| H21 | 2.201 | 1.256 | -2.115 |
| H22 | 2.174 | -0.315 | -4.045 |
| H23 | -1.441 | -2.052 | -2.588 |
| H24 | -1.430 | -0.479 | -0.659 |

Bonds of each atom but hydrogen, with their lengths:
O1: C2 1.417, H14 0.960
C2: O1 1.417, C3 1.519, H15 1.089, H16 1.094
C3: C2 1.519, C4 1.507, H17 1.093, H18 1.092
C4: C3 1.507, C5 1.308, H19 1.086
C5: C4 1.308, C6 1.314
C6: C5 1.314, C7 1.473, H20 1.084
C7: C6 1.473, C8 1.395, C13 1.399
C8: C7 1.395, C9 1.390, H21 1.081
C9: C8 1.390, C10 1.382, H22 1.079
C10: C9 1.382, F11 1.342, C12 1.385
F11: C10 1.342
C12: C10 1.385, C13 1.387, H23 1.080
C13: C7 1.399, C12 1.387, H24 1.081

Double bonds: C4=C5, C5=C6
Aromatic bonds: C7:C8, C7:C13, C8:C9, C9:C10, C10:C12, C12:C13

SMILES: OCCC=C=Cc1ccc(F)cc1


| atom | x (Å) | y (Å) | z (Å) |
| --- | --- | --- | --- |
| C1 | -0.555 | -0.548 | -2.623 |
| C2 | -1.318 | 0.591 | -1.963 |
| C3 | -1.538 | 0.362 | -0.466 |
| C4 | -0.257 | 0.332 | 0.303 |
| O5 | 0.428 | 1.498 | 0.191 |
| C6 | 0.171 | -0.730 | 1.004 |
| C7 | 1.421 | -0.792 | 1.791 |
| C8 | 1.672 | 0.074 | 2.950 |
| O9 | 2.323 | 0.337 | 1.695 |
| H10 | 0.431 | -0.669 | -2.175 |
| H11 | -0.422 | -0.367 | -3.689 |
| H12 | -1.090 | -1.492 | -2.507 |
| H13 | -2.292 | 0.710 | -2.442 |
| H14 | -0.780 | 1.528 | -2.100 |
| H15 | -2.153 | 1.170 | -0.064 |
| H16 | -2.070 | -0.575 | -0.303 |
| H17 | 1.269 | 1.385 | 0.664 |
| H18 | -0.440 | -1.620 | 1.000 |
| H19 | 1.944 | -1.741 | 1.776 |
| H20 | 0.915 | 0.798 | 3.222 |
| H21 | 2.341 | -0.250 | 3.734 |

Bonds of each atom but hydrogen, with their lengths:
C1: C2 1.522, H10 1.090, H11 1.089, H12 1.091
C2: C1 1.522, C3 1.530, H13 1.092, H14 1.089
C3: C2 1.530, C4 1.494, H15 1.092, H16 1.090
C4: C3 1.494, O5 1.357, C6 1.343
O5: C4 1.357, H17 0.971
C6: C4 1.343, C7 1.478, H18 1.080
C7: C6 1.478, C8 1.468, O9 1.448, H19 1.084
C8: C7 1.468, O9 1.438, H20 1.082, H21 1.080
O9: C7 1.448, C8 1.438

Double bond: C4=C6

SMILES: CCC/C(O)=C/[C@@H]1CO1